**Conformers, computed (isolated molecules, atoms numbered as in the SMILES, hydrogens last, machine-learned potential, ±0.4 kJ/mol)**

**NC(=O)N1CCO[C@@H](C2CC2)C1**

conformer  shape                                                      ΔE (kJ/mol)
1          H13-N1-C2-O3 -14°; N1-C2-N4-C5 172°; O7-C8-C9-C10 -153°    0.0
2          H13-N1-C2-O3 -146°; N1-C2-N4-C5 -169°; O7-C8-C9-C10 -153°  0.5
3          H13-N1-C2-O3 -14°; N1-C2-N4-C5 25°; O7-C8-C9-C10 -151°     1.2
4          H13-N1-C2-O3 14°; N1-C2-N4-C5 -170°; O7-C8-C9-C10 -33°     1.5
5          H13-N1-C2-O3 145°; N1-C2-N4-C5 -28°; O7-C8-C9-C10 -35°     1.9

**NC(=O)N1CCO[C@@H](Cc2ccccc2)C1**

conformer  shape                                                                        ΔE (kJ/mol)
1          H17-N1-C2-O3 150°; N1-C2-N4-C5 -170°; O7-C8-C9-C10 -174°; C8-C9-C10-C11 75°  0.0
2          H17-N1-C2-O3 -148°; N1-C2-N4-C5 26°; O7-C8-C9-C10 -172°; C8-C9-C10-C11 75°   3.8
3          H17-N1-C2-O3 -145°; N1-C2-N4-C5 174°; O7-C8-C9-C10 -66°; C8-C9-C10-C11 85°   4.8
4          H17-N1-C2-O3 -146°; N1-C2-N4-C5 -166°; O7-C8-C9-C10 70°; C8-C9-C10-C11 108°  4.8
5          H17-N1-C2-O3 -148°; N1-C2-N4-C5 25°; O7-C8-C9-C10 67°; C8-C9-C10-C11 102°    5.5

**NC(=O)N1CCO[C@@H](S)C1**

conformer  shape                                                   ΔE (kJ/mol)
1          H11-N1-C2-O3 -145°; N1-C2-N4-C5 23°; O7-C8-S9-H18 116°  0.0
2          H11-N1-C2-O3 -147°; N1-C2-N4-C5 172°; O7-C8-S9-H18 65°  3.3

**NC(=O)N1CCOCC1**

conformer  shape                                ΔE (kJ/mol)
1          H10-N1-C2-O3 148°; N1-C2-N4-C5 -26°  0.0
2          H10-N1-C2-O3 14°; N1-C2-N4-C5 -173°  0.6
3          H10-N1-C2-O3 147°; N1-C2-N4-C5 180°  18.2
4          H10-N1-C2-O3 -16°; N1-C2-N4-C5 11°   18.9

**NC[C@@H]1CN(C(N)=O)CCO1**

conformer  shape                                                                         ΔE (kJ/mol)
1          H12-N1-C2-C3 -177°; N1-C2-C3-C4 -175°; C4-N5-C6-N7 26°; N5-C6-N7-H19 166°     0.0
2          H12-N1-C2-C3 -179°; N1-C2-C3-C4 -176°; C4-N5-C6-N7 -171°; N5-C6-N7-H19 -166°  0.3
3          H12-N1-C2-C3 -53°; N1-C2-C3-C4 -180°; C4-N5-C6-N7 26°; N5-C6-N7-H19 32°       0.7
4          H12-N1-C2-C3 -52°; N1-C2-C3-C4 -180°; C4-N5-C6-N7 -170°; N5-C6-N7-H19 -32°    0.8
5          H12-N1-C2-C3 170°; N1-C2-C3-C4 -62°; C4-N5-C6-N7 8°; N5-C6-N7-H19 -35°        1.1